Dissociation curves, calculated (isolated molecules, molecules kept rigid in the shapes that they have in contact, zero with the same shapes far apart, machine-learned potential, ±0.004 eV)

**CO[C@@H](C)CO and methanethiol, CS, C···S**

distance (Å)	energy (eV)
3.30	-0.078
3.50	-0.155
3.70	-0.172
3.90	-0.162
4.10	-0.142
4.40	-0.110
4.70	-0.083
5.20	-0.051
5.70	-0.032
6.70	-0.015
7.70	-0.008
9.70	-0.003

**C/C=C(/C)Br and hydrogen fluoride, F, Br···H**

distance (Å)	energy (eV)
2.00	-0.076
2.20	-0.178
2.40	-0.201
2.60	-0.189
2.80	-0.165
3.10	-0.128
3.40	-0.096
3.90	-0.059
4.40	-0.037
5.40	-0.016
6.40	-0.007
8.40	-0.002

**N/N=C/C(=O)O and hydrogen chloride, Cl, O···Cl**

distance (Å)	energy (eV)
2.71	-0.127
2.91	-0.296
3.11	-0.334
3.31	-0.313
3.51	-0.272
3.81	-0.206
4.11	-0.151
4.61	-0.088
5.11	-0.053
6.11	-0.021
7.11	-0.009
9.11	-0.002

**CC(=O)OCCl and acetaldehyde, CC=O, Cl···C**

distance (Å)	energy (eV)
3.18	-0.153
3.38	-0.207
3.58	-0.220
3.78	-0.212
3.98	-0.195
4.28	-0.163
4.58	-0.132
5.08	-0.089
5.58	-0.058
6.58	-0.023
7.58	-0.009
9.58	-0.002

**CS(=O)(=O)CBr and ethane, CC, Br···C**

distance (Å)	energy (eV)
3.65	-0.057
3.85	-0.096
4.05	-0.105
4.25	-0.099
4.45	-0.088
4.75	-0.069
5.05	-0.051
5.55	-0.031
6.05	-0.018
7.05	-0.007
8.05	-0.003
10.05	-0.001

**C[C@@H](Cl)CC=O and toluene, Cc1ccccc1, Cl···C**

distance (Å)	energy (eV)
3.27	-0.159
3.47	-0.246
3.67	-0.266
3.87	-0.254
4.07	-0.228
4.37	-0.182
4.67	-0.141
5.17	-0.090
5.67	-0.057
6.67	-0.025
7.67	-0.012
9.67	-0.004